Bond dissociation enthalpies of CN(C)C=CCc1ccc([N+](=O)[O-])cc1 (calculated, isolated molecules, 298.15 K, machine-learned potential, ±0.6 kcal/mol)

bond: radicals formed, bond dissociation enthalpy (kcal/mol)
- C-N: [CH3] (methyl radical) + C[N]C=CCc1ccc([N+](=O)[O-])cc1, 66.9
- C-N: C[N]C + [CH]=CCc1ccc([N+](=O)[O-])cc1, 96.2
- C-C: [CH]=CN(C)C + [CH2]c1ccc([N+](=O)[O-])cc1, 89.4
- C-C: [CH2]C=CN(C)C + O=[N+]([O-])c1cc[c]cc1, 88.1
- C-H: [CH2]N(C)C=CCc1ccc([N+](=O)[O-])cc1 + [H] (hydrogen atom), 91.3
- C-H: CN(C)[C]=CCc1ccc([N+](=O)[O-])cc1 + [H] (hydrogen atom), 106.6
- C-H: CN(C)C=[C]Cc1ccc([N+](=O)[O-])cc1 + [H] (hydrogen atom), 110.5
- C-H: CN(C)C=C[CH]c1ccc([N+](=O)[O-])cc1 + [H] (hydrogen atom), 74.2
- C-H: CN(C)C=CCc1[c]cc([N+](=O)[O-])cc1 + [H] (hydrogen atom), 113.3
- C-H: CN(C)C=CCc1c[c]c([N+](=O)[O-])cc1 + [H] (hydrogen atom), 115.3
- C-N: CN(C)C=CCc1cc[c]cc1 + O=[N+][O-], 74.8